## Geometry, computed (gas phase, Å, at the energy minimum)

23
C8H12O2S
H -1.2540 -2.3082 -1.3418
H 1.6481 2.1809 -0.0961
C 1.1124 1.3221 -0.4769
C -1.5895 -0.2434 -1.0782
H -0.5189 0.3968 3.7574
O -1.9513 0.3121 -0.0668
C 2.3028 0.0522 1.3737
H 3.2227 0.5947 1.1548
O 0.8938 -1.0253 -0.1994
C 0.2228 1.4867 -1.4653
H -1.2244 0.8017 -2.8796
C -2.0812 -1.6090 -1.4686
C -0.0018 -0.0028 2.8883
C 1.3937 0.0248 0.1695
H 0.0882 2.4883 -1.8528
H 2.5334 -0.9677 1.6731
H 0.0041 -0.3881 -2.4767
H -0.6403 0.1010 2.0142
C -0.6197 0.4034 -2.0613
H -2.9121 -1.9021 -0.8348
H 0.2344 -1.0503 3.0630
S 1.5129 0.9621 2.7216
H -2.3763 -1.6298 -2.5175

Structure: CSCC(=O)/C=C\CC(C)=O